Bonds broken and formed (computed, isolated molecules, 298.15 K, bond dissociation enthalpies in kJ/mol, ±2 kJ/mol)

CC#CC=NC(C)=O + S (hydrogen sulfide) -> CS (methanethiol) + CC#CC=NC=O; broken C-C in CC#CC=NC(C)=O 273, S-H in S (hydrogen sulfide) 380; formed C-S in CS (methanethiol) 311, C-H in CC#CC=NC=O 290; ΔH 653 - 601 = 52 kJ/mol

CC(=O)N=CC#N + F (hydrogen fluoride) -> CC(=O)N=CF + C#N (hydrogen cyanide); broken C-C in CC(=O)N=CC#N 477, F-H in F (hydrogen fluoride) 570; formed C-F in CC(=O)N=CF 499, C-H in C#N (hydrogen cyanide) 528; ΔH 1047 - 1027 = 20 kJ/mol